## Computed reaction thermochemistry (isolated molecules, 298.15 K, machine-learned potential, ±3 kJ/mol)

reaction,type,heat of reaction (kJ/mol)
CC(=O)O + OC1CCN=N1 -> CC(=O)OC1CCN=N1 + O,reverse of the hydrolysis of the C(=O)-O bond,-4.0
COP(=O)(OC)OC(Cl)c1ccc(C)cc1 + Cl -> COP(=O)(OC)OCc1ccc(C)cc1 + ClCl,reverse of the chlorination of a saturated carbon,123.9